Computed reaction energies (isolated molecules, 298.15 K, ±0.02 eV)

| reaction | reaction enthalpy (eV) | Gibbs energy of reaction (eV) |
| --- | --- | --- |
| CC(=N)CC#N + methane (C) -> ethane (CC) + N#CCC=N | 0.383 | 0.363 |
| CC(=N)CC(=O)O + chlorine (ClCl) -> CC(=N)C(Cl)C(=O)O + hydrogen chloride (Cl) | -0.999 | -0.964 |